# Geometry and vibrations of O=C(O)n1c(CCO)nnc1/C(S)=N\O, C6H8N4O4S (computed, isolated molecules, Å, at the energy minimum)

Harmonic vibrations (cm^-1): 28, 46, 72, 82, 131, 139, 154, 184, 206, 226, 236, 273, 295, 315, 362, 392, 425, 465, 474, 535, 567, 577, 607, 640, 686, 699, 747, 749, 781, 887, 942, 952, 973, 1014, 1074, 1075, 1103, 1122, 1150, 1222, 1253, 1260, 1333, 1377, 1395, 1408, 1417, 1446, 1455, 1477, 1510, 1541, 1569, 1672, 1855, 2702, 3031, 3057, 3104, 3111, 3763, 3782, 3840
Zero-point energy: 101.4 kcal/mol
Entropy at 298.15 K (vibrations below 60 cm^-1 counted as 60): 509.5 J/(mol K)
Rotational constants (GHz): 0.885, 0.371, 0.301

23
O=C(O)n1c(CCO)nnc1/C(S)=N\O C6H8N4O4S
O 3.5160 -0.5025 1.1127
C -1.7210 -0.7783 0.1473
O -1.4845 -1.6246 1.1528
C 2.8401 -1.5822 0.5116
O -2.7412 -0.6852 -0.4636
H 3.0694 -1.6453 -0.5554
H 1.0952 -1.4755 1.7700
C 1.3298 -1.5097 0.7060
H 3.2080 -2.4868 0.9912
H -3.1669 2.2623 1.4330
H 3.2698 0.2808 0.6075
C 0.7623 -0.3040 0.0385
N 0.6315 1.5844 -1.0466
N -0.5799 0.0008 -0.1183
O -2.4411 1.8789 0.9352
H -0.6486 2.4707 -3.0943
C -1.7699 1.9916 -1.1708
H 0.8614 -2.4085 0.3020
S -1.9643 2.4751 -2.8459
H -2.2894 -2.1468 1.2589
C -0.5844 1.1966 -0.8069
N 1.4821 0.6320 -0.5132
N -2.6743 2.3761 -0.3519